**Enthalpies of homolysis, computed (gas phase, 298.15 K, from a machine-learned potential, ±0.5 kcal/mol)**

**NC(=O)CC(=O)OCF**

bond: radicals formed; enthalpy of homolysis (kcal/mol)
C-C: N[C]=O + [CH2]C(=O)OCF; 83.4
C-C: [CH2]C(N)=O + O=[C]OCF; 90.4
C-H: NC(=O)[CH]C(=O)OCF + hydrogen atom ([H]); 93.0
C-O: NC(=O)C[C]=O + [O]CF; 95.2
C-O: NC(=O)CC([O])=O + [CH2]F; 95.5
C-N: amino radical ([NH2]) + O=[C]CC(=O)OCF; 101.6
C-H: NC(=O)CC(=O)O[CH]F + hydrogen atom ([H]); 102.2
N-H: [NH]C(=O)CC(=O)OCF + hydrogen atom ([H]); 114.6
C-F: [CH2]OC(=O)CC(N)=O + fluorine atom ([F]); 114.8

**COC1CCC(=O)CC1**

C-O: methyl radical ([CH3]) + [O]C1CCC(=O)CC1; 84.5
C-O: methoxy radical (C[O]) + O=C1CC[CH]CC1; 87.1
C-H: COC1C[CH]C(=O)CC1 + hydrogen atom ([H]); 91.8
C-H: CO[C]1CCC(=O)CC1 + hydrogen atom ([H]); 96.1
C-H: [CH2]OC1CCC(=O)CC1 + hydrogen atom ([H]); 96.4
C-H: COC1[CH]CC(=O)CC1 + hydrogen atom ([H]); 99.9

**COC(=N)CC#N**

C-O: methyl radical ([CH3]) + N#CCC(=N)[O]; 79.0
C-C: CO[C]=N + [CH2]C#N; 84.2
C-H: COC(=N)[CH]C#N + hydrogen atom ([H]); 87.5
C-H: [CH2]OC(=N)CC#N + hydrogen atom ([H]); 97.7
C-O: methoxy radical (C[O]) + N#CC[C]=N; 98.6
N-H: COC(=[N])CC#N + hydrogen atom ([H]); 99.0
C-C: [CH2]C(=N)OC + [C]#N; 111.0

**NS(=O)(=O)CC1CC1**

C-S: N[S](=O)=O + [CH2]C1CC1; 72.9
N-S: amino radical ([NH2]) + O=[S](=O)CC1CC1; 77.6
C-H: NS(=O)(=O)[CH]C1CC1 + hydrogen atom ([H]); 98.0
C-C: [CH2]S(N)(=O)=O + [CH]1CC1; 101.9
N-H: [NH]S(=O)(=O)CC1CC1 + hydrogen atom ([H]); 105.9
C-H: NS(=O)(=O)C[C]1CC1 + hydrogen atom ([H]); 107.7
C-H: NS(=O)(=O)CC1[CH]C1 + hydrogen atom ([H]); 109.1

**C=C(C)C[N+](=O)[O-]**

C-N: [CH2]C(=C)C + O=[N+][O-]; 47.6
C-H: C=C(C)[CH][N+](=O)[O-] + hydrogen atom ([H]); 86.5
C-H: [CH2]C(=C)C[N+](=O)[O-] + hydrogen atom ([H]); 89.2
C-C: C=[C]C + [CH2][N+](=O)[O-]; 98.4
C-C: C=[C]C[N+](=O)[O-] + methyl radical ([CH3]); 101.7
C-H: [CH]=C(C)C[N+](=O)[O-] + hydrogen atom ([H]); 112.7

**C=Cc1ncccc1F**

C-H: C=[C]c1ncccc1F + hydrogen atom ([H]); 106.5
C-H: C=Cc1n[c]ccc1F + hydrogen atom ([H]); 107.9
C-H: [CH]=Cc1ncccc1F + hydrogen atom ([H]); 112.4
C-C: vinyl radical ([CH]=C) + Fc1[c]nccc1; 113.2
C-H: C=Cc1nc[c]cc1F + hydrogen atom ([H]); 113.6
C-H: C=Cc1ncc[c]c1F + hydrogen atom ([H]); 114.7
C-F: C=Cc1[c]cccn1 + fluorine atom ([F]); 124.9